## Bond strengths (computed, isolated molecules, 298.15 K, some bonds left out, ±3 kJ/mol)

### C=CC(OC(=O)CCC#N)c1ccc(C#N)cc1

| bond | radicals formed | bond dissociation enthalpy (kJ/mol) |
| --- | --- | --- |
| C-O | C=C[CH]c1ccc(C#N)cc1 + N#CCCC([O])=O | 286 |
| C-C | [CH2]C(=O)OC(C=C)c1ccc(C#N)cc1 + [CH2]C#N | 330 |
| C-H | C=C[C](OC(=O)CCC#N)c1ccc(C#N)cc1 + hydrogen atom, [H] | 343 |
| C-C | C=C[CH]OC(=O)CCC#N + N#Cc1cc[c]cc1 | 364 |
| C-C | vinyl radical, [CH]=C + N#CCCC(=O)O[CH]c1ccc(C#N)cc1 | 367 |
| C-H | C=CC(OC(=O)C[CH]C#N)c1ccc(C#N)cc1 + hydrogen atom, [H] | 391 |
| C-C | C=CC(O[C]=O)c1ccc(C#N)cc1 + [CH2]CC#N | 394 |
| C-H | C=CC(OC(=O)[CH]CC#N)c1ccc(C#N)cc1 + hydrogen atom, [H] | 401 |
| C-O | C=CC([O])c1ccc(C#N)cc1 + N#CCC[C]=O | 425 |
| C-H | C=[C]C(OC(=O)CCC#N)c1ccc(C#N)cc1 + hydrogen atom, [H] | 458 |
| C-H | [CH]=CC(OC(=O)CCC#N)c1ccc(C#N)cc1 + hydrogen atom, [H] | 467 |
| C-H | C=CC(OC(=O)CCC#N)c1[c]cc(C#N)cc1 + hydrogen atom, [H] | 475 |
| C-H | C=CC(OC(=O)CCC#N)c1c[c]c(C#N)cc1 + hydrogen atom, [H] | 479 |
| C-C | [CH2]CC(=O)OC(C=C)c1ccc(C#N)cc1 + [C]#N | 504 |
| C-C | C=CC(OC(=O)CCC#N)c1cc[c]cc1 + [C]#N | 558 |

### C=CC(OC(=O)CCC(=O)O)c1cccs1

| bond | radicals formed | bond dissociation enthalpy (kJ/mol) |
| --- | --- | --- |
| C-O | C=C[CH]c1cccs1 + [O]C(=O)CCC(=O)O | 284 |
| C-H | C=C[C](OC(=O)CCC(=O)O)c1cccs1 + hydrogen atom, [H] | 320 |
| C-C | [CH2]C(=O)OC(C=C)c1cccs1 + [CH2]C(=O)O | 349 |
| C-C | vinyl radical, [CH]=C + O=C(O)CCC(=O)O[CH]c1cccs1 | 365 |
| C-C | C=C[CH]OC(=O)CCC(=O)O + [c]1cccs1 | 383 |
| C-C | [CH2]CC(=O)OC(C=C)c1cccs1 + O=[C]O | 391 |
| C-C | C=CC(O[C]=O)c1cccs1 + [CH2]CC(=O)O | 394 |
| C-H | C=CC(OC(=O)C[CH]C(=O)O)c1cccs1 + hydrogen atom, [H] | 398 |
| C-H | C=CC(OC(=O)[CH]CC(=O)O)c1cccs1 + hydrogen atom, [H] | 399 |
| C-O | C=CC([O])c1cccs1 + O=[C]CCC(=O)O | 428 |
| C-H | C=[C]C(OC(=O)CCC(=O)O)c1cccs1 + hydrogen atom, [H] | 460 |
| C-O | C=CC(OC(=O)CC[C]=O)c1cccs1 + hydroxyl radical, [OH] | 461 |
| O-H | C=CC(OC(=O)CCC([O])=O)c1cccs1 + hydrogen atom, [H] | 462 |
| C-H | [CH]=CC(OC(=O)CCC(=O)O)c1cccs1 + hydrogen atom, [H] | 469 |
| C-H | C=CC(OC(=O)CCC(=O)O)c1c[c]cs1 + hydrogen atom, [H] | 483 |
| C-H | C=CC(OC(=O)CCC(=O)O)c1[c]ccs1 + hydrogen atom, [H] | 484 |
| C-H | C=CC(OC(=O)CCC(=O)O)c1cc[c]s1 + hydrogen atom, [H] | 491 |

### C=CC(OC(=O)CCC(C)=O)C(=O)O

| bond | radicals formed | bond dissociation enthalpy (kJ/mol) |
| --- | --- | --- |
| C-O | C=C[CH]C(=O)O + CC(=O)CCC([O])=O | 290 |
| C-C | C=C[CH]OC(=O)CCC(C)=O + O=[C]O | 310 |
| C-H | C=C[C](OC(=O)CCC(C)=O)C(=O)O + hydrogen atom, [H] | 342 |
| C-C | [CH2]C(=O)OC(C=C)C(=O)O + [CH2]C(C)=O | 346 |
| C-C | [CH2]CC(=O)OC(C=C)C(=O)O + acetyl radical, C[C]=O | 357 |
| C-C | C=CC(OC(=O)CC[C]=O)C(=O)O + methyl radical, [CH3] | 360 |
| C-C | vinyl radical, [CH]=C + CC(=O)CCC(=O)O[CH]C(=O)O | 390 |
| C-H | C=CC(OC(=O)C[CH]C(C)=O)C(=O)O + hydrogen atom, [H] | 393 |
| C-H | C=CC(OC(=O)[CH]CC(C)=O)C(=O)O + hydrogen atom, [H] | 403 |
| C-H | [CH2]C(=O)CCC(=O)OC(C=C)C(=O)O + hydrogen atom, [H] | 405 |
| C-C | C=CC(O[C]=O)C(=O)O + [CH2]CC(C)=O | 407 |
| C-O | C=CC([O])C(=O)O + CC(=O)CC[C]=O | 426 |
| C-O | C=CC([C]=O)OC(=O)CCC(C)=O + hydroxyl radical, [OH] | 455 |
| O-H | C=CC(OC(=O)CCC(C)=O)C([O])=O + hydrogen atom, [H] | 464 |
| C-H | C=[C]C(OC(=O)CCC(C)=O)C(=O)O + hydrogen atom, [H] | 465 |
| C-H | [CH]=CC(OC(=O)CCC(C)=O)C(=O)O + hydrogen atom, [H] | 470 |

### C=CC(OC(=O)CCCO)[N+](=O)[O-]

| bond | radicals formed | bond dissociation enthalpy (kJ/mol) |
| --- | --- | --- |
| C-N | C=C[CH]OC(=O)CCCO + O=[N+][O-] | 188 |
| C-O | C=C[CH][N+](=O)[O-] + [O]C(=O)CCCO | 309 |
| C-H | C=C[C](OC(=O)CCCO)[N+](=O)[O-] + hydrogen atom, [H] | 356 |
| C-C | [CH2]C(=O)OC(C=C)[N+](=O)[O-] + [CH2]CO | 369 |
| C-C | [CH2]CC(=O)OC(C=C)[N+](=O)[O-] + [CH2]O | 369 |
| C-H | C=CC(OC(=O)CC[CH]O)[N+](=O)[O-] + hydrogen atom, [H] | 395 |
| C-H | C=CC(OC(=O)[CH]CCO)[N+](=O)[O-] + hydrogen atom, [H] | 396 |
| C-O | [CH2]CCC(=O)OC(C=C)[N+](=O)[O-] + hydroxyl radical, [OH] | 400 |
| C-C | C=CC(O[C]=O)[N+](=O)[O-] + [CH2]CCO | 414 |
| C-H | C=CC(OC(=O)C[CH]CO)[N+](=O)[O-] + hydrogen atom, [H] | 419 |
| C-C | vinyl radical, [CH]=C + O=C(CCCO)O[CH][N+](=O)[O-] | 421 |
| C-O | C=CC([O])[N+](=O)[O-] + O=[C]CCCO | 424 |
| O-H | C=CC(OC(=O)CCC[O])[N+](=O)[O-] + hydrogen atom, [H] | 442 |
| C-H | C=[C]C(OC(=O)CCCO)[N+](=O)[O-] + hydrogen atom, [H] | 470 |
| C-H | [CH]=CC(OC(=O)CCCO)[N+](=O)[O-] + hydrogen atom, [H] | 471 |

### C=CC(OC(=O)CCCl)S(C)(=O)=O

| bond | radicals formed | bond dissociation enthalpy (kJ/mol) |
| --- | --- | --- |
| C-S | C=C[CH]OC(=O)CCCl + C[S](=O)=O | 220 |
| C-S | C=CC(OC(=O)CCCl)[S](=O)=O + methyl radical, [CH3] | 298 |
| C-O | C=C[CH]S(C)(=O)=O + [O]C(=O)CCCl | 311 |
| C-C | [CH2]C(=O)OC(C=C)S(C)(=O)=O + [CH2]Cl | 353 |
| C-Cl | [CH2]CC(=O)OC(C=C)S(C)(=O)=O + chlorine atom, [Cl] | 355 |
| C-H | C=C[C](OC(=O)CCCl)S(C)(=O)=O + hydrogen atom, [H] | 362 |
| C-C | C=CC(O[C]=O)S(C)(=O)=O + [CH2]CCl | 394 |
| C-H | C=CC(OC(=O)[CH]CCl)S(C)(=O)=O + hydrogen atom, [H] | 401 |
| C-H | C=CC(OC(=O)C[CH]Cl)S(C)(=O)=O + hydrogen atom, [H] | 408 |
| C-C | vinyl radical, [CH]=C + CS(=O)(=O)[CH]OC(=O)CCCl | 426 |
| C-H | [CH2]S(=O)(=O)C(C=C)OC(=O)CCCl + hydrogen atom, [H] | 438 |
| C-H | C=[C]C(OC(=O)CCCl)S(C)(=O)=O + hydrogen atom, [H] | 466 |
| C-H | [CH]=CC(OC(=O)CCCl)S(C)(=O)=O + hydrogen atom, [H] | 469 |

### C=CC(OC(=O)CCN)c1ccc(C)cc1

| bond | radicals formed | bond dissociation enthalpy (kJ/mol) |
| --- | --- | --- |
| C-O | C=C[CH]c1ccc(C)cc1 + NCCC([O])=O | 283 |
| C-C | [CH2]C(=O)OC(C=C)c1ccc(C)cc1 + [CH2]N | 334 |
| C-H | C=C[C](OC(=O)CCN)c1ccc(C)cc1 + hydrogen atom, [H] | 345 |
| C-N | [CH2]CC(=O)OC(C=C)c1ccc(C)cc1 + amino radical, [NH2] | 362 |
| C-C | C=C[CH]OC(=O)CCN + Cc1cc[c]cc1 | 363 |
| C-C | vinyl radical, [CH]=C + Cc1ccc([CH]OC(=O)CCN)cc1 | 366 |
| C-H | [CH2]c1ccc(C(C=C)OC(=O)CCN)cc1 + hydrogen atom, [H] | 380 |
| C-H | C=CC(OC(=O)C[CH]N)c1ccc(C)cc1 + hydrogen atom, [H] | 383 |
| C-C | C=CC(O[C]=O)c1ccc(C)cc1 + [CH2]CN | 395 |
| C-H | C=CC(OC(=O)[CH]CN)c1ccc(C)cc1 + hydrogen atom, [H] | 401 |
| N-H | C=CC(OC(=O)CC[NH])c1ccc(C)cc1 + hydrogen atom, [H] | 420 |
| C-O | C=CC([O])c1ccc(C)cc1 + NCC[C]=O | 422 |
| C-C | C=CC(OC(=O)CCN)c1cc[c]cc1 + methyl radical, [CH3] | 434 |
| C-H | C=[C]C(OC(=O)CCN)c1ccc(C)cc1 + hydrogen atom, [H] | 457 |
| C-H | [CH]=CC(OC(=O)CCN)c1ccc(C)cc1 + hydrogen atom, [H] | 468 |
| C-H | C=CC(OC(=O)CCN)c1c[c]c(C)cc1 + hydrogen atom, [H] | 469 |
| C-H | C=CC(OC(=O)CCN)c1[c]cc(C)cc1 + hydrogen atom, [H] | 474 |

### C=CC(OC(=O)CCN)c1ccc([N+](=O)[O-])cc1

| bond | radicals formed | bond dissociation enthalpy (kJ/mol) |
| --- | --- | --- |
| C-O | C=C[CH]c1ccc([N+](=O)[O-])cc1 + NCCC([O])=O | 281 |
| C-N | C=CC(OC(=O)CCN)c1cc[c]cc1 + O=[N+][O-] | 311 |
| C-C | [CH2]C(=O)OC(C=C)c1ccc([N+](=O)[O-])cc1 + [CH2]N | 336 |
| C-H | C=C[C](OC(=O)CCN)c1ccc([N+](=O)[O-])cc1 + hydrogen atom, [H] | 342 |
| C-C | vinyl radical, [CH]=C + NCCC(=O)O[CH]c1ccc([N+](=O)[O-])cc1 | 359 |
| C-N | [CH2]CC(=O)OC(C=C)c1ccc([N+](=O)[O-])cc1 + amino radical, [NH2] | 364 |
| C-C | C=C[CH]OC(=O)CCN + O=[N+]([O-])c1cc[c]cc1 | 365 |
| C-H | C=CC(OC(=O)C[CH]N)c1ccc([N+](=O)[O-])cc1 + hydrogen atom, [H] | 397 |
| C-C | C=CC(O[C]=O)c1ccc([N+](=O)[O-])cc1 + [CH2]CN | 401 |
| C-H | C=CC(OC(=O)[CH]CN)c1ccc([N+](=O)[O-])cc1 + hydrogen atom, [H] | 402 |
| N-H | C=CC(OC(=O)CC[NH])c1ccc([N+](=O)[O-])cc1 + hydrogen atom, [H] | 421 |
| C-O | C=CC([O])c1ccc([N+](=O)[O-])cc1 + NCC[C]=O | 425 |
| C-H | C=[C]C(OC(=O)CCN)c1ccc([N+](=O)[O-])cc1 + hydrogen atom, [H] | 458 |
| C-H | [CH]=CC(OC(=O)CCN)c1ccc([N+](=O)[O-])cc1 + hydrogen atom, [H] | 468 |
| C-H | C=CC(OC(=O)CCN)c1[c]cc([N+](=O)[O-])cc1 + hydrogen atom, [H] | 478 |
| C-H | C=CC(OC(=O)CCN)c1c[c]c([N+](=O)[O-])cc1 + hydrogen atom, [H] | 483 |

### C=CC(OC(=O)CCc1ccccc1)C1CCC1

| bond | radicals formed | bond dissociation enthalpy (kJ/mol) |
| --- | --- | --- |
| C-C | [CH2]C(=O)OC(C=C)C1CCC1 + benzyl radical, [CH2]c1ccccc1 | 319 |
| C-C | C=C[CH]OC(=O)CCc1ccccc1 + [CH]1CCC1 | 324 |
| C-O | C=C[CH]C1CCC1 + [O]C(=O)CCc1ccccc1 | 324 |
| C-H | C=C[C](OC(=O)CCc1ccccc1)C1CCC1 + hydrogen atom, [H] | 353 |
| C-H | C=CC(OC(=O)C[CH]c1ccccc1)C1CCC1 + hydrogen atom, [H] | 382 |
| C-C | C=CC(O[C]=O)C1CCC1 + [CH2]Cc1ccccc1 | 398 |
| C-H | C=CC(OC(=O)[CH]Cc1ccccc1)C1CCC1 + hydrogen atom, [H] | 399 |
| C-C | vinyl radical, [CH]=C + O=C(CCc1ccccc1)O[CH]C1CCC1 | 413 |
| C-H | C=CC(OC(=O)CCc1ccccc1)[C]1CCC1 + hydrogen atom, [H] | 415 |
| C-H | C=CC(OC(=O)CCc1ccccc1)C1C[CH]C1 + hydrogen atom, [H] | 419 |
| C-H | C=CC(OC(=O)CCc1ccccc1)C1[CH]CC1 + hydrogen atom, [H] | 420 |
| C-O | C=CC([O])C1CCC1 + O=[C]CCc1ccccc1 | 425 |
| C-C | [CH2]CC(=O)OC(C=C)C1CCC1 + phenyl radical, [c]1ccccc1 | 438 |
| C-H | C=[C]C(OC(=O)CCc1ccccc1)C1CCC1 + hydrogen atom, [H] | 457 |
| C-H | [CH]=CC(OC(=O)CCc1ccccc1)C1CCC1 + hydrogen atom, [H] | 467 |
| C-H | C=CC(OC(=O)CCc1c[c]ccc1)C1CCC1 + hydrogen atom, [H] | 471 |
| C-H | C=CC(OC(=O)CCc1cc[c]cc1)C1CCC1 + hydrogen atom, [H] | 472 |
| C-H | C=CC(OC(=O)CCc1[c]cccc1)C1CCC1 + hydrogen atom, [H] | 474 |